# Computed conformers (gas phase, atoms numbered as in the SMILES, hydrogens last, machine-learned potential, ±0.4 kJ/mol)

## O=C(CC(F)(F)F)Nc1cccc2ncncc12

| conformer | shape | relative energy (kJ/mol) |
| --- | --- | --- |
| 1 | O1-C2-C3-C4 130°; C2-C3-C4-F5 -51°; O1-C2-N8-C9 -2°; C2-N8-C9-C10 3° | 0.00 |
| 2 | O1-C2-C3-C4 -125°; C2-C3-C4-F5 51°; O1-C2-N8-C9 12°; C2-N8-C9-C10 118° | 3.53 |
| 3 | O1-C2-C3-C4 -138°; C2-C3-C4-F5 173°; O1-C2-N8-C9 -7°; C2-N8-C9-C10 -120° | 4.51 |
| 4 | O1-C2-C3-C4 1°; C2-C3-C4-F5 180°; O1-C2-N8-C9 0°; C2-N8-C9-C10 -1° | 10.11 |
| 5 | O1-C2-C3-C4 -80°; C2-C3-C4-F5 62°; O1-C2-N8-C9 -179°; C2-N8-C9-C10 -100° | 12.78 |

## C[Si](C)(C)CCCO

| conformer | shape | relative energy (kJ/mol) |
| --- | --- | --- |
| 1 | C1-Si2-C5-C6 -180°; Si2-C5-C6-C7 -178°; C5-C6-C7-O8 -63°; C6-C7-O8-H24 64° | 0.00 |
| 2 | C1-Si2-C5-C6 60°; Si2-C5-C6-C7 -180°; C5-C6-C7-O8 178°; C6-C7-O8-H24 63° | 0.52 |
| 3 | C1-Si2-C5-C6 -60°; Si2-C5-C6-C7 -180°; C5-C6-C7-O8 180°; C6-C7-O8-H24 180° | 0.57 |
| 4 | C1-Si2-C5-C6 -162°; Si2-C5-C6-C7 -58°; C5-C6-C7-O8 -58°; C6-C7-O8-H24 68° | 3.67 |
| 5 | C1-Si2-C5-C6 -162°; Si2-C5-C6-C7 -61°; C5-C6-C7-O8 -57°; C6-C7-O8-H24 180° | 4.50 |

## CC(C)(Cl)[C@]1([N+](=O)[O-])CC[C@H](OC(=O)[C@H]2[C@@H](CN)C[C@H]2F)O1

| conformer | shape | relative energy (kJ/mol) |
| --- | --- | --- |
| 1 | C1-C2-C5-N6 -57°; C2-C5-N6-O7 108°; C10-C11-O12-C13 80°; C11-O12-C13-O14 -3°; O12-C13-C15-C16 100° | 0.00 |
| 2 | C1-C2-C5-N6 -42°; C2-C5-N6-O7 -70°; C10-C11-O12-C13 -53°; C11-O12-C13-O14 4°; O12-C13-C15-C16 128° | 5.22 |
| 3 | C1-C2-C5-N6 -163°; C2-C5-N6-O7 -62°; C10-C11-O12-C13 -53°; C11-O12-C13-O14 4°; O12-C13-C15-C16 134° | 5.87 |
| 4 | C1-C2-C5-N6 67°; C2-C5-N6-O7 -75°; C10-C11-O12-C13 170°; C11-O12-C13-O14 -4°; O12-C13-C15-C16 137° | 6.29 |
| 5 | C1-C2-C5-N6 -59°; C2-C5-N6-O7 -75°; C10-C11-O12-C13 173°; C11-O12-C13-O14 -4°; O12-C13-C15-C16 -141°; hydrogen bond N18-H···O14 2.17 Å | 12.05 |